Bond dissociation enthalpies, computed (isolated molecules, 298.15 K, ±0.4 kcal/mol)

CS(=O)C=CC1CC1:

bond: radicals formed | bond dissociation enthalpy (kcal/mol)
C-S: [CH3] + O=[S]C=CC1CC1 | 50.5
C-S: C[S]=O + [CH]=CC1CC1 | 66.1
C-H: CS(=O)C=C[C]1CC1 + [H] | 96.0
C-H: [CH2]S(=O)C=CC1CC1 + [H] | 102.2
C-H: CS(=O)C=[C]C1CC1 + [H] | 107.0
C-H: CS(=O)C=CC1[CH]C1 + [H] | 108.8
C-H: CS(=O)[C]=CC1CC1 + [H] | 109.5
C-C: [CH]=CS(C)=O + [CH]1CC1 | 111.8

CS(=O)C=CCN:

C-S: [CH3] + NCC=C[S]=O | 51.0
C-S: C[S]=O + [CH]=CCN | 65.7
C-N: [CH2]C=CS(C)=O + [NH2] | 71.3
C-H: CS(=O)C=C[CH]N + [H] | 76.6
C-C: [CH]=CS(C)=O + [CH2]N | 94.2
N-H: CS(=O)C=CC[NH] + [H] | 100.0
C-H: [CH2]S(=O)C=CCN + [H] | 102.1
C-H: CS(=O)C=[C]CN + [H] | 107.0
C-H: CS(=O)[C]=CCN + [H] | 108.6

CS(=O)C=CN:

C-S: [CH3] + NC=C[S]=O | 48.4
C-S: C[S]=O + [CH]=CN | 70.4
N-H: CS(=O)C=C[NH] + [H] | 93.1
C-H: [CH2]S(=O)C=CN + [H] | 102.1
C-H: CS(=O)C=[C]N + [H] | 105.0
C-N: [CH]=CS(C)=O + [NH2] | 106.2
C-H: CS(=O)[C]=CN + [H] | 112.7